## Conformers of CCO[C@@H](Sc1onnc1[C@@H](CC#N)C(C)(C)C)C(C)C, computed (gas phase, atoms numbered as in the SMILES, hydrogens last, from a machine-learned potential, ±0.4 kJ/mol)

{"conformer": "1", "shape": "C1-C2-O3-C4 -175°; C2-O3-C4-S5 108°; O3-C4-S5-C6 -62°; C4-S5-C6-O7 83°; N9-C10-C11-C12 -57°", "delta_e_kj_per_mol": 0.0}
{"conformer": "2", "shape": "C1-C2-O3-C4 171°; C2-O3-C4-S5 -67°; O3-C4-S5-C6 -50°; C4-S5-C6-O7 82°; N9-C10-C11-C12 -61°", "delta_e_kj_per_mol": 1.1}
{"conformer": "3", "shape": "C1-C2-O3-C4 180°; C2-O3-C4-S5 77°; O3-C4-S5-C6 -140°; C4-S5-C6-O7 -35°; N9-C10-C11-C12 -46°", "delta_e_kj_per_mol": 11.2}
{"conformer": "4", "shape": "C1-C2-O3-C4 169°; C2-O3-C4-S5 -68°; O3-C4-S5-C6 -47°; C4-S5-C6-O7 96°; N9-C10-C11-C12 -49°", "delta_e_kj_per_mol": 12.3}
{"conformer": "5", "shape": "C1-C2-O3-C4 82°; C2-O3-C4-S5 82°; O3-C4-S5-C6 -166°; C4-S5-C6-O7 65°; N9-C10-C11-C12 -44°", "delta_e_kj_per_mol": 12.6}